Calculated conformers of CCCNC(=O)[C@@H](N)[N+](=O)[O-] (gas phase, atoms numbered as in the SMILES, hydrogens last, machine-learned potential, ±0.4 kJ/mol)

conformer,shape,relative energy (kJ/mol)
1,C1-C2-C3-N4 179°; C2-C3-N4-C5 146°; C3-N4-C5-O6 -7°; N4-C5-C7-N8 162°; C5-C7-N8-H21 36°,0.00
2,C1-C2-C3-N4 -63°; C2-C3-N4-C5 101°; C3-N4-C5-O6 1°; N4-C5-C7-N8 25°; C5-C7-N8-H21 -168°,2.40
3,C1-C2-C3-N4 -178°; C2-C3-N4-C5 85°; C3-N4-C5-O6 3°; N4-C5-C7-N8 30°; C5-C7-N8-H21 71°,2.69
4,C1-C2-C3-N4 63°; C2-C3-N4-C5 87°; C3-N4-C5-O6 3°; N4-C5-C7-N8 31°; C5-C7-N8-H21 -169°,2.92